Reaction enthalpies from bond strengths, computed (gas phase, 298.15 K, bond dissociation enthalpies in kJ/mol, ±3 kJ/mol)

CS(=O)(=O)c1cccc(CCF)c1 + ClCl → CS(=O)(=O)c1cccc(Cl)c1 + FCCCl; broken C-C in CS(=O)(=O)c1cccc(CCF)c1 436.0, Cl-Cl in ClCl 242.0; formed C-Cl in CS(=O)(=O)c1cccc(Cl)c1 403.1, C-Cl in FCCCl 352.2; ΔH 678.0 - 755.3 = -77.3 kJ/mol

CS(=O)(=O)c1cccc(CCN)c1 + O → NCCO + CS(=O)(=O)c1ccccc1; broken C-C in CS(=O)(=O)c1cccc(CCN)c1 438.8, O-H in O 496.4; formed C-O in NCCO 404.8, C-H in CS(=O)(=O)c1ccccc1 473.7; ΔH 935.2 - 878.5 = 56.7 kJ/mol

CS(=O)(=O)c1cccc(CCO)c1 + CCl → C + CS(=O)(=O)c1cc(Cl)cc(CCO)c1; broken H-C in CS(=O)(=O)c1cccc(CCO)c1 473.4, C-Cl in CCl 349.7; formed H-C in C 438.0, C-Cl in CS(=O)(=O)c1cc(Cl)cc(CCO)c1 402.2; ΔH 823.1 - 840.2 = -17.1 kJ/mol

CSCCc1cccc(C(N)=O)c1 + [H][H] → CCSC + NC(=O)c1ccccc1; broken C-C in CSCCc1cccc(C(N)=O)c1 431.5, H-H in [H][H] 435.4; formed C-H in CCSC 420.2, C-H in NC(=O)c1ccccc1 472.2; ΔH 866.9 - 892.4 = -25.5 kJ/mol

CSCCc1cccc(C2CC2)c1 + ClCl → Cl + CSC(Cl)Cc1cccc(C2CC2)c1; broken H-C in CSCCc1cccc(C2CC2)c1 396.3, Cl-Cl in ClCl 242.0; formed H-Cl in Cl 431.1, C-Cl in CSC(Cl)Cc1cccc(C2CC2)c1 327.2; ΔH 638.3 - 758.3 = -120.0 kJ/mol